# Geometry, calculated (gas phase, Å, at the energy minimum)

## Oc1cocc1Cc1ccccc1, C11H10O2

23
Oc1cocc1Cc1ccccc1
C 1.858 1.315 -2.533
H 1.525 -0.835 -0.263
C -0.458 0.679 1.210
C -0.166 0.562 2.563
H -1.213 2.039 -2.937
C -0.095 0.515 -1.760
H -0.441 1.650 0.733
H -0.987 -2.583 0.488
C -0.464 -1.819 2.426
H 2.861 1.573 -2.811
C -0.169 -0.688 3.176
H -0.464 -2.795 2.891
C -0.765 -0.451 0.449
C 1.333 0.366 -1.720
O 0.850 2.052 -3.088
H 0.062 -0.778 4.228
H -2.083 0.113 -1.145
O 2.038 -0.574 -1.034
H -1.129 -1.323 -1.460
C -1.089 -0.323 -1.024
C -0.759 -1.699 1.070
C -0.313 1.559 -2.599
H 0.069 1.446 3.140

Rotational constants (GHz): 1.902, 0.480, 0.470

## Oc1cocc1Cl, C4H3ClO2

10
Oc1cocc1Cl
Cl -2.117 -0.399 -1.291
H 0.236 -1.556 -1.851
C 1.193 0.160 0.642
O 0.969 -1.296 -1.285
C -0.868 0.899 0.812
C -0.842 0.054 -0.247
O 0.363 0.975 1.363
H -1.649 1.482 1.261
C 0.498 -0.429 -0.361
H 2.217 0.110 0.956

Rotational constants (GHz): 3.692, 2.031, 1.310

## Oc1cocc1F, C4H3FO2

10
Oc1cocc1F
C 0.163 0.101 0.882
C 0.563 0.111 -0.484
O -1.595 -0.428 -0.331
O 1.794 0.391 -0.975
H 2.377 0.590 -0.238
H -1.847 -0.354 1.736
F 0.986 0.378 1.895
C -0.549 -0.219 -1.186
C -1.147 -0.230 0.933
H -0.745 -0.340 -2.233

Rotational constants (GHz): 3.945, 3.261, 1.785

## Oc1cocc1O, C4H4O3

11
Oc1cocc1O
O -0.086 -2.071 0.523
O -1.045 0.862 -1.223
H -1.930 -1.005 -1.494
O 1.453 0.294 1.255
H 0.189 2.386 -0.527
C -0.042 1.342 -0.436
H 0.619 -2.004 1.173
C 0.460 0.338 0.324
C -0.274 -0.839 -0.010
C -1.175 -0.470 -0.952
H 1.833 1.166 1.367

Rotational constants (GHz): 4.070, 3.258, 1.810

## c1ccc(-c2ccoc2)cc1, C10H8O

19
c1ccc(-c2ccoc2)cc1
C 0.244 -1.881 1.835
H 1.144 -3.122 -1.183
C -0.440 3.108 -1.403
H -0.364 3.984 -2.020
C -1.269 1.985 0.268
O -1.343 3.171 -0.390
C 0.469 -1.121 -0.825
C 0.020 -0.191 0.116
C -0.082 -0.587 1.452
H 0.546 -0.832 -1.864
H -0.398 0.132 2.196
H 0.971 1.605 -2.083
C 0.686 -2.801 0.890
C 0.197 1.914 -1.404
H 0.163 -2.169 2.874
H -1.946 1.860 1.093
H 0.943 -3.807 1.189
C -0.342 1.167 -0.300
C 0.801 -2.415 -0.441

Rotational constants (GHz): 3.580, 0.664, 0.571

## c1ccc(-c2cocc2-c2ccccc2)cc1, C16H12O

29
c1ccc(-c2cocc2-c2ccccc2)cc1
H -1.494 0.234 0.835
H -2.916 -1.666 1.500
C -1.285 -2.830 2.272
C 1.179 0.467 1.135
H -1.980 0.701 -4.384
H 0.535 -3.744 2.951
C 2.079 2.227 0.094
O 2.732 2.078 1.275
H -0.172 3.212 -1.421
C 0.088 -2.874 2.492
C -1.049 -0.638 1.295
H 2.428 3.017 -0.546
H -0.960 -1.283 -3.310
C 0.890 -1.805 2.109
C 1.115 1.281 -0.059
C 0.250 1.117 -1.235
H 0.461 -1.018 -1.314
C 2.171 1.007 1.891
C 0.014 -0.149 -1.777
C -0.786 -0.297 -2.903
H 1.961 -1.850 2.259
C -1.125 2.083 -2.979
C 0.331 -0.673 1.511
H 2.548 0.770 2.869
H -1.570 2.953 -3.440
H -1.909 -3.662 2.565
C -1.849 -1.709 1.672
C -0.332 2.230 -1.847
C -1.357 0.818 -3.509

Rotational constants (GHz): 0.659, 0.401, 0.271